Conformers (computed, isolated molecules, atoms numbered as in the SMILES, hydrogens last, machine-learned potential, ±0.004 eV):

CN(/C=C/c1ccc([N+](=O)[O-])cc1)CC=O

{"conformer": "1", "shape": "C1-N2-C3-C4 -5°; C3-C4-C5-C6 15°; C7-C8-N9-O10 -1°; C1-N2-C14-C15 -69°; N2-C14-C15-O16 -1°", "relative_energy_ev": 0.000}
{"conformer": "2", "shape": "C1-N2-C3-C4 5°; C3-C4-C5-C6 -20°; C7-C8-N9-O10 0°; C1-N2-C14-C15 69°; N2-C14-C15-O16 1°", "relative_energy_ev": 0.000}
{"conformer": "3", "shape": "C1-N2-C3-C4 149°; C3-C4-C5-C6 163°; C7-C8-N9-O10 0°; C1-N2-C14-C15 147°; N2-C14-C15-O16 160°", "relative_energy_ev": 0.017}
{"conformer": "4", "shape": "C1-N2-C3-C4 5°; C3-C4-C5-C6 164°; C7-C8-N9-O10 -1°; C1-N2-C14-C15 67°; N2-C14-C15-O16 -138°", "relative_energy_ev": 0.036}

CN(/C=C\c1ccc([N+](=O)[O-])cc1)CC=O

{"conformer": "1", "shape": "C1-N2-C3-C4 -174°; C3-C4-C5-C6 29°; C7-C8-N9-O10 179°; C1-N2-C14-C15 78°; N2-C14-C15-O16 -1°", "relative_energy_ev": 0.000}
{"conformer": "2", "shape": "C1-N2-C3-C4 15°; C3-C4-C5-C6 41°; C7-C8-N9-O10 0°; C1-N2-C14-C15 -77°; N2-C14-C15-O16 -1°", "relative_energy_ev": 0.001}
{"conformer": "3", "shape": "C1-N2-C3-C4 -173°; C3-C4-C5-C6 29°; C7-C8-N9-O10 178°; C1-N2-C14-C15 -71°; N2-C14-C15-O16 -3°", "relative_energy_ev": 0.006}
{"conformer": "4", "shape": "C1-N2-C3-C4 56°; C3-C4-C5-C6 24°; C7-C8-N9-O10 0°; C1-N2-C14-C15 -160°; N2-C14-C15-O16 -145°", "relative_energy_ev": 0.079}
{"conformer": "5", "shape": "C1-N2-C3-C4 54°; C3-C4-C5-C6 -158°; C7-C8-N9-O10 0°; C1-N2-C14-C15 -72°; N2-C14-C15-O16 147°", "relative_energy_ev": 0.083}

CC#C[C@@H]1CCC=C[C@@H]1C

{"conformer": "1", "shape": "differs in other angles", "relative_energy_ev": 0.000}
{"conformer": "2", "shape": "differs in other angles", "relative_energy_ev": 0.010}
{"conformer": "3", "shape": "differs in other angles", "relative_energy_ev": 0.011}

CC#C[C@@H]1CCC=C[C@H]1C

{"conformer": "1", "shape": "differs in other angles", "relative_energy_ev": 0.000}
{"conformer": "2", "shape": "differs in other angles", "relative_energy_ev": 0.049}

[N-]=[N+]=NC(=O)c1ccc(C(=O)O)cc1

{"conformer": "1", "shape": "N2-N3-C4-O5 0°; N3-C4-C6-C7 -179°; C8-C9-C10-O11 -180°; C9-C10-O12-H17 -180°", "relative_energy_ev": 0.000}
{"conformer": "2", "shape": "N2-N3-C4-O5 0°; N3-C4-C6-C7 -180°; C8-C9-C10-O11 0°; C9-C10-O12-H17 180°", "relative_energy_ev": 0.001}
{"conformer": "3", "shape": "N2-N3-C4-O5 0°; N3-C4-C6-C7 178°; C8-C9-C10-O11 157°; C9-C10-O12-H17 -7°", "relative_energy_ev": 0.273}

19
[N-]=[N+]=NC(=O)c1ccc(C(=O)O)cc1 conformer 1, 0.000 eV
N 3.097 -3.121 3.507
N 2.489 -2.653 2.688
N 1.821 -2.222 1.723
C 1.372 -0.892 1.953
O 1.619 -0.272 2.960
C 0.572 -0.358 0.822
C 0.095 0.948 0.931
C -0.660 1.497 -0.094
C -0.938 0.735 -1.230
C -1.744 1.274 -2.356
O -2.019 0.660 -3.354
O -2.146 2.544 -2.150
C -0.461 -0.570 -1.339
C 0.294 -1.118 -0.314
H 0.324 1.514 1.821
H -1.034 2.506 -0.021
H -2.656 2.791 -2.932
H -0.692 -1.136 -2.229
H 0.668 -2.128 -0.388

19
[N-]=[N+]=NC(=O)c1ccc(C(=O)O)cc1 conformer 2, 0.001 eV
N 4.047 -2.752 -2.725
N 3.134 -2.253 -2.305
N 2.062 -1.737 -1.921
C 2.237 -1.016 -0.707
O 3.297 -0.927 -0.135
C 0.977 -0.392 -0.229
C 1.028 0.344 0.955
C -0.121 0.944 1.442
C -1.322 0.809 0.747
C -2.528 1.469 1.311
O -2.541 2.109 2.331
O -3.630 1.278 0.559
C -1.374 0.075 -0.436
C -0.223 -0.527 -0.925
H 1.970 0.433 1.475
H -0.109 1.518 2.357
H -4.344 1.742 1.014
H -2.309 -0.022 -0.967
H -0.251 -1.097 -1.841

19
[N-]=[N+]=NC(=O)c1ccc(C(=O)O)cc1 conformer 3, 0.273 eV
N -3.096 -4.500 1.034
N -2.487 -3.647 0.633
N -1.831 -2.732 0.087
C -1.266 -1.852 1.049
O -1.412 -1.984 2.240
C -0.481 -0.756 0.425
C 0.084 0.194 1.272
C 0.819 1.243 0.739
C 1.001 1.340 -0.641
C 1.796 2.435 -1.280
O 2.294 2.332 -2.365
O 1.933 3.578 -0.573
C 0.451 0.374 -1.483
C -0.297 -0.667 -0.955
H -0.058 0.094 2.338
H 1.275 1.956 1.414
H 1.384 3.546 0.215
H 0.623 0.457 -2.546
H -0.734 -1.411 -1.603

O=C(N[C@@]12CCCCC[C@@H]1[C@@H]1CCCN[C@@H]1C2)N1CCCN1

{"conformer": "1", "shape": "O1-C2-N3-C4 -2°; C2-N3-C4-C5 179°; O1-C2-N18-C19 -30°; C10 on C11 axial; C17 on C16 equatorial", "relative_energy_ev": 0.000}
{"conformer": "2", "shape": "O1-C2-N3-C4 8°; C2-N3-C4-C5 61°; O1-C2-N18-C19 31°; C10 on C11 axial; C17 on C16 equatorial", "relative_energy_ev": 0.027}
{"conformer": "3", "shape": "O1-C2-N3-C4 4°; C2-N3-C4-C5 56°; O1-C2-N18-C19 -31°; C10 on C11 equatorial; C17 on C16 axial", "relative_energy_ev": 0.089}
{"conformer": "4", "shape": "O1-C2-N3-C4 0°; C2-N3-C4-C5 -81°; O1-C2-N18-C19 29°; C10 on C11 axial; C17 on C16 equatorial", "relative_energy_ev": 0.117}
{"conformer": "5", "shape": "O1-C2-N3-C4 14°; C2-N3-C4-C5 52°; O1-C2-N18-C19 141°; C10 on C11 equatorial; C17 on C16 axial; hydrogen bond N22-H···O1 2.12 Å", "relative_energy_ev": 0.221}